Conformers, calculated (gas phase, atoms numbered as in the SMILES, hydrogens last, machine-learned potential, ±0.004 eV):

C#CCCC(=O)N(C)CCC

conformer  shape                                                                                       ΔE (eV)
1          C2-C3-C4-C5 179°; C3-C4-C5-O6 -3°; C4-C5-N7-C8 180°; C5-N7-C9-C10 106°; N7-C9-C10-C11 -61°  0.000
2          C2-C3-C4-C5 179°; C3-C4-C5-O6 -3°; C4-C5-N7-C8 -7°; C5-N7-C9-C10 103°; N7-C9-C10-C11 -59°   0.003
3          C2-C3-C4-C5 179°; C3-C4-C5-O6 1°; C4-C5-N7-C8 10°; C5-N7-C9-C10 -84°; N7-C9-C10-C11 180°    0.009
4          C2-C3-C4-C5 -180°; C3-C4-C5-O6 3°; C4-C5-N7-C8 177°; C5-N7-C9-C10 90°; N7-C9-C10-C11 -180°  0.009
5          C2-C3-C4-C5 -180°; C3-C4-C5-O6 2°; C4-C5-N7-C8 5°; C5-N7-C9-C10 83°; N7-C9-C10-C11 61°      0.026

NNc1nsc(OCc2ccc(OC(F)(F)F)cc2)n1

conformer  shape                                                                                      ΔE (eV)
1          H21-N1-N2-C3 86°; N1-N2-C3-N4 -15°; S5-C6-O7-C8 -171°; C6-O7-C8-C9 79°; O7-C8-C9-C10 75°   0.000
2          H21-N1-N2-C3 -29°; N1-N2-C3-N4 -16°; S5-C6-O7-C8 -174°; C6-O7-C8-C9 81°; O7-C8-C9-C10 75°  0.002
3          H21-N1-N2-C3 84°; N1-N2-C3-N4 -16°; S5-C6-O7-C8 175°; C6-O7-C8-C9 -80°; O7-C8-C9-C10 108°  0.004
4          H21-N1-N2-C3 29°; N1-N2-C3-N4 15°; S5-C6-O7-C8 -175°; C6-O7-C8-C9 77°; O7-C8-C9-C10 61°    0.005
5          H21-N1-N2-C3 86°; N1-N2-C3-N4 -16°; S5-C6-O7-C8 175°; C6-O7-C8-C9 -81°; O7-C8-C9-C10 105°  0.006

Cc1ccn(C(N)=O)c1

conformer  shape                                ΔE (eV)
1          C4-N5-C6-N7 -171°; N5-C6-N7-H15 28°  0.000
2          C4-N5-C6-N7 -9°; N5-C6-N7-H15 -29°   0.004

[SiH3][C@H]1C=C[C@H](Oc2ccccc2)C=C1

conformer  shape                                ΔE (eV)
1          C4-C5-O6-C7 159°; C5-O6-C7-C8 -177°  0.000
2          C4-C5-O6-C7 161°; C5-O6-C7-C8 -1°    0.001
3          C4-C5-O6-C7 -64°; C5-O6-C7-C8 0°     0.054
4          C4-C5-O6-C7 -69°; C5-O6-C7-C8 -173°  0.055
5          C4-C5-O6-C7 -81°; C5-O6-C7-C8 60°    0.098

C#C/C=C\[C@@H](C=O)Oc1ccccc1

conformer  shape                                                                     ΔE (eV)
1          C3-C4-C5-C6 109°; C4-C5-C6-O7 -35°; C4-C5-O8-C9 76°; C5-O8-C9-C10 -178°   0.000
2          C3-C4-C5-C6 101°; C4-C5-C6-O7 -95°; C4-C5-O8-C9 171°; C5-O8-C9-C10 -180°  0.028
3          C3-C4-C5-C6 97°; C4-C5-C6-O7 -99°; C4-C5-O8-C9 172°; C5-O8-C9-C10 177°    0.028
4          C3-C4-C5-C6 97°; C4-C5-C6-O7 118°; C4-C5-O8-C9 75°; C5-O8-C9-C10 -179°    0.036

CSCC(=O)N(C)CCl

conformer  shape                                                                      ΔE (eV)
1          C1-S2-C3-C4 -58°; S2-C3-C4-O5 104°; C3-C4-N6-C7 -172°; C4-N6-C8-Cl9 -82°   0.000
2          C1-S2-C3-C4 59°; S2-C3-C4-O5 -101°; C3-C4-N6-C7 -11°; C4-N6-C8-Cl9 88°     0.024
3          C1-S2-C3-C4 -60°; S2-C3-C4-O5 101°; C3-C4-N6-C7 -11°; C4-N6-C8-Cl9 94°     0.037
4          C1-S2-C3-C4 -49°; S2-C3-C4-O5 105°; C3-C4-N6-C7 180°; C4-N6-C8-Cl9 97°     0.078
5          C1-S2-C3-C4 -177°; S2-C3-C4-O5 107°; C3-C4-N6-C7 -173°; C4-N6-C8-Cl9 -83°  0.081